# Deprotonation enthalpies of C=C(C)C1=CC1CO (calculated, gas phase, 298.15 K, ±1.9 kJ/mol)

{"ion_formed": "C=C(C)C1=CC1C[O-]", "atom": "O", "deprotonation_enthalpy_kj_per_mol": 1573}